Molecules relaxed and distorted, computed positions (Å). Atoms in the order of the SMILES, hydrogens last

**OCB(O)O**

0.773 eV higher:
O1: at (-0.885, 1.397, -0.317)
C2: at (-0.783, 0.001, -0.062)
B3: at (0.698, -0.391, 0.178)
O4: at (1.551, 0.509, 0.210)
O5: at (0.886, -1.799, 0.396)
H6: at (-1.776, 1.675, -0.472)
H7: at (-1.539, -0.308, 0.759)
H8: at (-1.249, -0.494, -0.966)
H9: at (1.225, 1.372, 0.037)
H10: at (1.873, -1.886, 0.623)

Relaxed:
O1: at (-0.866, 1.400, -0.353)
C2: at (-0.865, -0.016, -0.122)
B3: at (0.630, -0.444, 0.154)
O4: at (1.619, 0.485, 0.150)
O5: at (0.910, -1.750, 0.400)
H6: at (-1.765, 1.692, -0.501)
H7: at (-1.493, -0.273, 0.736)
H8: at (-1.264, -0.555, -0.986)
H9: at (1.249, 1.353, -0.039)
H10: at (1.844, -1.892, 0.561)

**COCC(O)(O)CC(N)=O**

0.323 eV higher:
C1: at (-1.323, -0.299, -2.929)
O2: at (-1.055, 0.742, -2.079)
C3: at (-1.197, 0.545, -0.711)
C4: at (0.002, 0.037, -0.046)
O5: at (0.295, -1.272, -0.541)
O6: at (1.097, 0.910, -0.403)
C7: at (-0.042, 0.070, 1.485)
C8: at (1.256, -0.423, 2.088)
N9: at (1.828, 0.380, 2.995)
O10: at (1.714, -1.524, 1.802)
H11: at (-0.679, -1.201, -2.730)
H12: at (-2.388, -0.603, -2.818)
H13: at (-1.188, 0.039, -3.950)
H14: at (-2.041, -0.168, -0.585)
H15: at (-1.480, 1.487, -0.262)
H16: at (0.920, -1.684, 0.062)
H17: at (1.100, 1.011, -1.351)
H18: at (-0.330, 1.055, 1.796)
H19: at (-0.879, -0.616, 1.781)
H20: at (1.523, 1.360, 3.084)
H21: at (2.743, 0.150, 3.320)

Relaxed:
C1: at (-1.327, -0.321, -2.927)
O2: at (-1.011, 0.782, -2.089)
C3: at (-1.223, 0.535, -0.716)
C4: at (0.052, 0.022, -0.055)
O5: at (0.269, -1.280, -0.519)
O6: at (1.119, 0.878, -0.386)
C7: at (-0.052, 0.060, 1.467)
C8: at (1.246, -0.420, 2.078)
N9: at (1.826, 0.402, 2.982)
O10: at (1.725, -1.507, 1.787)
H11: at (-0.682, -1.174, -2.726)
H12: at (-2.370, -0.616, -2.789)
H13: at (-1.186, 0.020, -3.949)
H14: at (-2.033, -0.182, -0.563)
H15: at (-1.489, 1.489, -0.263)
H16: at (0.939, -1.672, 0.065)
H17: at (1.054, 1.022, -1.337)
H18: at (-0.294, 1.071, 1.790)
H19: at (-0.844, -0.616, 1.786)
H20: at (1.537, 1.358, 3.054)
H21: at (2.741, 0.151, 3.311)